# Heats of reaction (computed, isolated molecules, 298.15 K, ±0.4 to 1 kcal/mol)

reaction: type | heat of reaction (kcal/mol)
CC(=O)c1cc(CO)[nH]n1 + O[N+](=O)[O-] -> CC(=O)c1n[nH]c(CO)c1[N+](=O)[O-] + O: nitration of the aromatic ring with nitric acid | -23.4
CC(=O)c1cc(CO)[nH]n1 + ClCl -> CC(=O)c1n[nH]c(CO)c1Cl + Cl: chlorination of the aromatic ring | -24.4
CC(=O)c1cc(CO)[nH]n1 + [H][H] -> CC(O)c1cc(CO)[nH]n1: hydrogenation of the C=O bond | -11.9
CC(=O)c1cc(CO)[nH]n1 + O -> CC(O)(O)c1cc(CO)[nH]n1: hydration of the carbonyl group | -2.0
CC(=O)c1cc(CO)[nH]n1 + C -> CC(=O)c1cc(C)[nH]n1 + CO: exchange of groups with methane | 4.4
CC(=O)c1cc(CO)[nH]n1 + CO -> COC(C)(O)c1cc(CO)[nH]n1: addition of methanol to the carbonyl group | -6.8
CC(=O)c1cc(CO)[nH]n1 -> CC(=O)c1cc(C=O)[nH]n1 + [H][H]: loss of hydrogen from the alcohol | 15.0
CC(=O)c1cc(CO)[nH]n1 + C -> CC=O + Cc1cc(CO)[nH]n1: exchange of groups with methane | 10.6
CC(=O)N=CF + ClCl -> O=C(CCl)N=CF + Cl: chlorination of a saturated carbon | -23.6
CC(=O)N=CF + [H][H] -> CC(=O)NCF: hydrogenation of the C=N bond | -31.1
CC(=O)N=CF + C -> CC + O=CN=CF: exchange of groups with methane | 10.8
CO[SiH2]C(C)(C)C + ClCl -> CC(C)(C)[SiH2]OCCl + Cl: chlorination of a saturated carbon | -31.6
CO[SiH2]C(C)(C)C + ClCl -> CO[SiH2]C(C)(C)CCl + Cl: chlorination of a saturated carbon | -29.2
CO[SiH2]C(C)(C)C + C -> CC + CO[SiH2]C(C)C: exchange of groups with methane | 4.2
CC1NCNCC1C#N + ClCl -> CC1NCNCC1(Cl)C#N + Cl: chlorination of a saturated carbon | -28.4
CC1NCNCC1C#N + C -> C#N + CC1CNCNC1C: exchange of groups with methane | 10.2
CC1NCNCC1C#N + ClCl -> CC1(Cl)NCNCC1C#N + Cl: chlorination of a saturated carbon | -35.4
CC1NCNCC1C#N + O -> CC1NCNCC1C(N)=O: addition of water to the C≡N bond | -17.7
N#Cc1cc(S)nc(Cc2ccccc2)n1 + O[N+](=O)[O-] -> N#Cc1cc(S)nc(Cc2ccccc2[N+](=O)[O-])n1 + O: nitration of the aromatic ring with nitric acid | -29.6
N#Cc1cc(S)nc(Cc2ccccc2)n1 + C -> Cc1ccccc1 + Cc1nc(S)cc(C#N)n1: exchange of groups with methane | 2.5
N#Cc1cc(S)nc(Cc2ccccc2)n1 + C -> C#N + Cc1cc(S)nc(Cc2ccccc2)n1: exchange of groups with methane | 1.6
N#Cc1cc(S)nc(Cc2ccccc2)n1 + O -> NC(=O)c1cc(S)nc(Cc2ccccc2)n1: addition of water to the C≡N bond | -25.4
N#Cc1cc(S)nc(Cc2ccccc2)n1 + ClCl -> N#Cc1nc(Cc2ccccc2)nc(S)c1Cl + Cl: chlorination of the aromatic ring | -26.1
N#Cc1cc(S)nc(Cc2ccccc2)n1 + ClCl -> N#Cc1cc(S)nc(C(Cl)c2ccccc2)n1 + Cl: chlorination of a saturated carbon | -25.9
N#Cc1cc(S)nc(Cc2ccccc2)n1 + ClCl -> N#Cc1cc(S)nc(Cc2ccc(Cl)cc2)n1 + Cl: chlorination of the aromatic ring | -29.3
N#Cc1cc(S)nc(Cc2ccccc2)n1 + O[N+](=O)[O-] -> N#Cc1cc(S)nc(Cc2ccc([N+](=O)[O-])cc2)n1 + O: nitration of the aromatic ring with nitric acid | -30.4
NCC(O)CO + ClCl -> NCC(O)(Cl)CO + Cl: chlorination of a saturated carbon | -36.9
NCC(O)CO + C -> CCO + NCCO: exchange of groups with methane | 8.7
NCC(O)CO -> NC=CCO + O: loss of water | 9.0
NCC(O)CO + C -> CC(O)CN + CO: exchange of groups with methane | 7.1
NCC(O)CO + ClCl -> NC(Cl)C(O)CO + Cl: chlorination of a saturated carbon | -34.3
NCC(O)CO -> C=C(O)CN + O: loss of water | 5.9
NCC(O)CO -> NCC(=O)CO + [H][H]: loss of hydrogen from the alcohol | 16.8
NCC(O)CO -> NCC(O)C=O + [H][H]: loss of hydrogen from the alcohol | 19.1
Oc1cccnc1Oc1ccccc1 + ClCl -> Oc1cccnc1Oc1ccc(Cl)cc1 + Cl: chlorination of the aromatic ring | -28.9
Oc1cccnc1Oc1ccccc1 + O[N+](=O)[O-] -> O=[N+]([O-])c1ccnc(Oc2ccccc2)c1O + O: nitration of the aromatic ring with nitric acid | -27.3
Oc1cccnc1Oc1ccccc1 + O[N+](=O)[O-] -> O=[N+]([O-])c1ccccc1Oc1ncccc1O + O: nitration of the aromatic ring with nitric acid | -26.9
Oc1cccnc1Oc1ccccc1 + ClCl -> Oc1cccnc1Oc1ccccc1Cl + Cl: chlorination of the aromatic ring | -28.7
N#Cn1cccc1 + O[N+](=O)[O-] -> N#Cn1cccc1[N+](=O)[O-] + O: nitration of the aromatic ring with nitric acid | -22.6
N#Cn1cccc1 + O -> NC(=O)n1cccc1: addition of water to the C≡N bond | -32.3
N#Cn1cccc1 + ClCl -> N#Cn1ccc(Cl)c1 + Cl: chlorination of the aromatic ring | -25.7
N#Cn1cccc1 + O[N+](=O)[O-] -> N#Cn1ccc([N+](=O)[O-])c1 + O: nitration of the aromatic ring with nitric acid | -26.5
N#Cn1cccc1 + ClCl -> N#Cn1cccc1Cl + Cl: chlorination of the aromatic ring | -24.9